Calculated geometry (isolated molecules, Å, at the energy minimum)

40
C15H17N5S3
C -1.8574 -1.2395 -1.8472
H 0.8375 0.8963 0.6948
C 1.7298 2.6720 1.1764
C -2.6296 0.9880 -1.4633
C 2.2877 5.0189 1.1946
N -0.4821 0.2981 -0.6243
C 2.0197 0.5478 2.3500
C 1.3879 3.3822 0.0544
C 0.3811 -1.9626 -0.9961
H 2.6533 6.0060 1.4306
N 1.7044 4.7151 0.0726
C 0.8593 -1.5910 1.4715
H 0.6934 -2.6061 1.8334
H -0.1124 -1.0925 1.4535
H -0.0990 -2.9169 -0.7644
H -5.1883 -1.7271 -3.9125
H 0.9151 2.9507 -0.8142
H -4.5784 0.2426 -2.9336
H -1.9658 -2.2378 -2.2458
N 2.8478 1.0477 3.2440
C -0.6963 -0.9125 -1.1497
C -4.2111 -1.7616 -3.4403
H 1.9091 -0.6908 -0.1989
C 1.7524 -0.8650 2.4237
H -3.4501 -1.8807 -4.2160
N 1.4401 1.3374 1.3944
S 3.3444 -0.1549 4.2619
H -3.3686 1.7725 -1.5507
S 2.4358 -3.0558 4.0264
H -1.2649 2.1857 -0.3465
H 0.8633 -2.0935 -1.9682
C -2.8579 -0.2815 -2.0209
C 2.4638 -1.3919 3.4661
H 3.7345 -3.3082 3.8215
N -4.0268 -0.5531 -2.6711
S 2.5064 3.7196 2.3087
H -4.1829 -2.6364 -2.7918
H 2.2215 -2.3962 0.0158
C -1.4527 1.2152 -0.7897
C 1.4360 -1.6400 0.0507
SMILES: CNc1ccnc(CCCc2c(Nc3cncs3)nsc2S)c1

52
C16H30N2O4
C 3.0358 1.0372 -1.8810
H -2.1664 -0.8313 -4.4421
C 2.1129 -0.2702 0.0717
O 0.7651 0.1475 -0.1761
H 3.3098 -1.9606 -0.4273
C 2.3297 -1.5605 -0.7028
C -1.0202 1.9695 3.5308
C 0.1464 1.0172 3.2773
N -0.0132 0.2179 2.0666
C -2.3340 1.1939 3.5534
H 1.2664 -1.0166 -2.4798
H -2.5468 1.0283 1.4291
C -2.4828 0.3617 2.2950
H 4.1012 0.4920 -0.0868
H 0.2314 0.3247 4.1198
C -2.0861 0.7685 -2.2444
H -1.2265 -2.1456 -3.7005
H 3.2127 -0.0935 -3.7147
C -1.5164 -1.4433 -1.3404
H 2.0484 1.4260 -2.1424
H -1.0496 2.7263 2.7419
H -2.6587 1.1073 -3.1062
H -3.8956 -0.7421 1.5442
H 1.5766 -2.2903 -0.4052
C -1.4060 -1.5488 1.0013
C -1.3939 -1.0747 -3.7138
C 3.0945 0.8104 -0.3734
H -2.3518 0.5146 4.4105
C 3.2766 -0.2647 -2.6387
H -0.4566 -2.0312 0.7922
H -2.6669 0.9519 -1.3478
H 2.8968 1.7414 0.1625
H -0.4671 -0.5747 -4.0080
H -1.1959 -1.1558 3.0441
H 4.2927 -0.6175 -2.4336
O -1.8659 -0.8596 -0.1690
H 2.4639 -2.2707 -2.7318
H 3.7668 1.7925 -2.1733
H 0.9052 1.7760 1.0879
H -0.8736 2.4976 4.4745
O -3.6836 -0.3887 2.4112
N -1.8225 -0.6478 -2.3987
C 2.2756 -1.3320 -2.2094
H -2.1368 -2.3121 1.2668
C -1.2603 -0.5514 2.1320
H 1.0888 1.5615 3.2082
H -1.1565 1.3423 -2.1925
O -1.0336 -2.5522 -1.4159
H -3.1901 1.8614 3.6506
H 2.2169 -0.4640 1.1424
H -0.6809 1.3773 0.4000
C 0.2242 0.9550 0.8417
SMILES: CN(C)C(=O)OC[C@@H]1[C@@H](O)CCCN1COC1CCCCC1

25
C9H12N2O2
H -0.6188 -1.2547 -3.9763
H 1.2231 -2.1397 2.7850
H 0.7905 -1.7847 -3.0433
C -0.3090 1.3906 2.5467
C 1.1216 -0.1862 3.6708
C -1.5630 0.7744 0.4491
H 0.8096 1.8341 4.3246
C 0.3496 -0.9548 -3.5875
H 1.7989 -0.4286 4.4774
N 1.2028 -0.5393 -4.6380
O -1.2173 -1.2528 -1.4773
C -0.6363 0.4349 1.5890
H -0.2433 1.6747 -0.9552
N -0.8824 0.9104 -0.8263
O 0.1347 0.1358 -2.6457
H 2.1113 -0.2645 -4.2956
C 0.7979 -1.1482 2.7172
H -0.7449 2.3799 2.4839
H -0.3347 -1.5868 0.9416
H -2.3091 -0.0065 0.3192
H 0.8073 0.2299 -5.1576
C -0.0769 -0.8417 1.6830
C -0.6955 -0.1688 -1.6291
H -2.0821 1.7087 0.6590
C 0.5661 1.0840 3.5853
SMILES: NCOC(=O)NCc1ccccc1